Calculated enthalpies of isomers (isolated molecules, 298.15 K)

C9H17NO2 (±0.9 kJ/mol)

isomer               enthalpy above the lowest of these (kJ/mol)
CO/C(CCO)=N\CC1CCC1  4.2
CO/C(CCO)=N/CC1CCC1  0.0

C8H12O3 (±0.9 kJ/mol)

isomer                enthalpy above the lowest of these (kJ/mol)
CC(C)/C=C/C(=O)OCC=O  0.0
CC(C)/C=C\C(=O)OCC=O  7.2

C9H10N2O2S (±1 kJ/mol)

isomer                     enthalpy above the lowest of these (kJ/mol)
CC(=O)N/C=N/C(=O)Cc1cccs1  4.6
CC(=O)N/C=N\C(=O)Cc1cccs1  0.0

C6H7F3S (±1.9 kJ/mol)

isomer                         enthalpy above the lowest of these (kJ/mol)
CSCC#CCC(F)(F)F                121.0
FC(F)(F)CC(=S)C1CC1            73.6
CS[C@@H]1C=C(C(F)(F)F)C1       109.1
C=CCCC(=S)C(F)(F)F             91.1
FC(F)(F)/C=C/[C@@H]1C[C@@H]1S  96.5
C=CCC(=S)CC(F)(F)F             64.5
FC(F)(F)[C@@H]1C[C@H]1/C=C\S   81.9
C=CCS/C=C/C(F)(F)F             78.8
C=C[C@@H](S/C=C/F)C(F)F        145.1
C=C(/C=C/C(F)(F)F)SC           63.7
FC(F)(F)C1=CCC[C@@H]1S         0.0
C=CS[C@@H](C=C)C(F)(F)F        91.9

C9H15ClF3N (±3 kJ/mol)

isomer                                    enthalpy above the lowest of these (kJ/mol)
CC[C@@]1(Cl)CC[C@H](N(C)C(F)(F)F)C1       18.2
CC[C@@]1(C(F)(F)F)C[C@@H](Cl)[C@H](C)CN1  0.0

C9H13NO4 (±1 kJ/mol)

isomer                                  enthalpy above the lowest of these (kJ/mol)
CC(=O)[C@@]1(C(=O)O)CC[C@@H](/C=N\O)C1  3.2
CC(=O)[C@@]1(C(=O)O)CC[C@H](/C=N/O)C1   1.0
CC(=O)[C@@]1(C(=O)O)CC[C@H](/C=N\O)C1   3.1
CC(=O)[C@@]1(C(=O)O)CC[C@@H](/C=N/O)C1  0.0

C8H14O4 (±0.9 kJ/mol)

isomer                            enthalpy above the lowest of these (kJ/mol)
CC(=O)C[C@@H](O)[C@@H](O)CC(C)=O  0.0
CC(=O)C[C@@H](O)[C@H](O)CC(C)=O   3.5

C10H16N2O2S (±3 kJ/mol)

isomer                                   enthalpy above the lowest of these (kJ/mol)
CC(C)c1ccc(CN)c(S(N)(=O)=O)c1            10.2
NCCNS(=O)(=O)CCc1ccccc1                  43.2
CCCS(=O)(=O)c1ccc(C)cc1NN                113.4
C#C[C@@]1(NC(C)=O)CCOC[C@@H](S)[C@@H]1N  194.0
CCc1cc(C(C)C)nc(S(C)(=O)=O)n1            43.5
CC(C)COc1csc(CN)c1C(N)=O                 0.0